Stick-man of single atoms of Si, Si20, computed:

Start (Å):
Si (2.13, 0.01, 0.16); Si (1.18, 1.81, 0.05); Si (-1.08, 1.87, -0.03); Si (-2.17, -0.01, -0.04); Si (-1.04, -2.02, -0.09); Si (1.02, -1.78, -0.03); Si (-0.07, -4.42, 0.01); Si (0.09, -6.58, 0.02); Si (-0.01, -8.74, -0.06); Si (-5.12, -1.05, -0.01); Si (-3.31, -2.24, -0.02); Si (-1.47, -3.33, -0.02); Si (3.40, -1.53, 0.08); Si (5.11, -0.07, 0.02); Si (-3.61, -14.64, -0.01); Si (-2.70, -12.93, 0.03); Si (-1.52, -11.19, -0.01); Si (1.54, -11.28, 0.05); Si (2.63, -13.04, -0.01); Si (3.68, -14.62, -0.03)

Relaxed: Si20
Energy released: 3706 kJ/mol, ±2%

Relaxed positions (Å):
Si 1.67 -2.62 1.10
Si 0.11 -1.51 -0.24
Si -1.38 -0.07 0.75
Si -2.40 -1.89 -0.15
Si -0.57 -3.79 -0.41
Si 0.89 -4.97 1.24
Si 0.49 -5.59 -1.31
Si 2.53 -6.10 -0.38
Si -0.62 -7.31 -0.17
Si -4.12 -3.23 -0.73
Si -2.59 -4.68 0.18
Si -2.34 -6.68 1.34
Si 3.29 -4.23 0.68
Si 3.88 -2.29 1.73
Si -3.55 -8.43 -2.66
Si -3.14 -7.43 -0.72
Si -1.45 -8.86 -1.78
Si 1.45 -8.13 0.73
Si 3.68 -8.13 -0.24
Si 2.85 -9.82 1.12


Tree of single atoms of Cl, Na and O, NaCl3O8:

Start (Å):
Cl (0.03, -0.11, -0.01); O (0.09, 2.07, -0.06); O (-0.01, 4.23, 0.03); O (0.02, 6.15, -0.05); Cl (0.01, 8.34, 0.10); Cl (-0.02, 10.37, -0.02); O (-4.45, 4.51, -0.06); Na (-2.22, 3.83, 0.03); O (2.15, 3.77, -0.04); O (4.49, 4.29, 0.06); O (-2.96, 8.14, 0.10); O (2.94, 8.18, 0.08)

Relaxed: NaClO5, Cl2 (chlorine), O2 (oxygen) and O
Energy released: 1562 kJ/mol, ±2%

Relaxed positions (Å):
Cl -2.02 1.51 -0.87
O -0.71 2.58 -0.71
O -0.15 5.54 -0.09
O 0.89 5.13 -0.53
Cl 1.90 8.42 -0.20
Cl 0.46 9.77 0.07
O -4.15 5.45 -0.05
Na -2.10 3.90 0.15
O 4.00 4.37 1.74
O 3.42 5.40 1.50
O -5.34 5.33 -0.24
O 3.85 6.37 -0.61

Heated to 2200 K, 1.5 ps at each temperature: NaClO, 3 O2 (oxygen), Cl2 and O